## Conformers of CO[C@@H]1CSC[C@@H]1/N=C(\P(C)C)C1(S(N)(=O)=O)CCCC1, calculated (gas phase, atoms numbered as in the SMILES, hydrogens last, machine-learned potential, ±0.4 kJ/mol)

conformer,shape,relative energy (kJ/mol)
1,C1-O2-C3-C4 -75°; C6-C7-N8-C9 121°; N8-C9-P10-C11 56°; N8-C9-C13-S14 -93°; C9-C13-S14-N15 65°; hydrogen bond N15-H···O2 2.02 Å,0.00
2,C1-O2-C3-C4 -92°; C6-C7-N8-C9 109°; N8-C9-P10-C11 -32°; N8-C9-C13-S14 -20°; C9-C13-S14-N15 65°,13.95
3,C1-O2-C3-C4 -90°; C6-C7-N8-C9 117°; N8-C9-P10-C11 -159°; N8-C9-C13-S14 -24°; C9-C13-S14-N15 66°; hydrogen bond N15-H···O2 2.26 Å,14.29
4,C1-O2-C3-C4 -176°; C6-C7-N8-C9 95°; N8-C9-P10-C11 -9°; N8-C9-C13-S14 71°; C9-C13-S14-N15 -76°,18.35
5,C1-O2-C3-C4 -90°; C6-C7-N8-C9 96°; N8-C9-P10-C11 -87°; N8-C9-C13-S14 -8°; C9-C13-S14-N15 60°; hydrogen bond N15-H···O2 2.25 Å,20.08